## Computed electron affinities of radicals (isolated molecules, 298.15 K, ±1.9 kJ/mol)

| radical | anion | electron affinity (kJ/mol) |
| --- | --- | --- |
| O=S(=O)([CH]F)NCO | O=S(=O)([CH-]F)NCO | 225.9 |
| O=S(=O)(CF)[N]CO | O=S(=O)(CF)[N-]CO | 351.4 |
| [O]CNS(=O)(=O)CF | O=S(=O)(CF)NC[O-] | 303.9 |